## Computed reaction thermochemistry (isolated molecules, 298.15 K, from a machine-learned potential, ±0.8 kcal/mol)

| reaction | type | ΔH (kcal/mol) | Gibbs energy of reaction (kcal/mol) |
| --- | --- | --- | --- |
| CN(C)c1cc([N+](=O)[O-])cc(Br)n1 + nitric acid (O[N+](=O)[O-]) -> CN(C)c1cc([N+](=O)[O-])c([N+](=O)[O-])c(Br)n1 + water (O) | nitration of the aromatic ring with nitric acid | -15.9 | -14.6 |
| CN(C)c1cc([N+](=O)[O-])cc(Br)n1 + chlorine (ClCl) -> CN(CCl)c1cc([N+](=O)[O-])cc(Br)n1 + hydrogen chloride (Cl) | chlorination of a saturated carbon | -31.4 | -29.8 |